Calculated reaction enthalpies from bond strengths (isolated molecules, 298.15 K, bond dissociation enthalpies in kcal/mol, ±0.5 kcal/mol):

CC(=O)c1cc[nH]c1 + chlorine, ClCl → acetyl chloride, CC(=O)Cl + Clc1cc[nH]c1: ΔH -21.1 kcal/mol
  broken: C-C in CC(=O)c1cc[nH]c1 106.6, Cl-Cl in chlorine, ClCl 57.8
  formed: C-Cl in acetyl chloride, CC(=O)Cl 84.2, C-Cl in Clc1cc[nH]c1 101.3

C=CC(C)CF + hydrogen chloride, Cl → C=CC(C)Cl + fluoromethane, CF: ΔH 8.1 kcal/mol
  broken: C-C in C=CC(C)CF 76.2, Cl-H in hydrogen chloride, Cl 103.0
  formed: C-Cl in C=CC(C)Cl 70.1, C-H in fluoromethane, CF 101.0

CC(=O)CO[N+](=O)[O-] + hydrogen peroxide, OO → acetic acid, CC(=O)O + O=[N+]([O-])OCO: ΔH -78.4 kcal/mol
  broken: C-C in CC(=O)CO[N+](=O)[O-] 81.2, O-O in hydrogen peroxide, OO 50.1
  formed: C-O in acetic acid, CC(=O)O 109.3, C-O in O=[N+]([O-])OCO 100.4